**Isomers (computed, gas phase, 298.15 K)**

C12H15F (±0.6 kcal/mol)

isomer: ΔH relative to the lowest isomer listed (kcal/mol)
- C=C(C)C[C@@H](F)Cc1ccccc1: 0.0
- C=CC[C@@H](F)Cc1ccc(C)cc1: 0.5
- C=C(C)[C@@H](F)CCc1ccccc1: 0.7

C6H15O3P (±0.2 kcal/mol)

- CO[C@@H](O)[C@@H](O)CP(C)C: 0.0
- CO[C@@H](O)[C@H](O)CP(C)C: 0.7

C11H14OS (±0.2 kcal/mol)

- CC(C)[C@@H](C=O)/C=C/c1cccs1: 0.0
- CC(C)[C@@H](C=O)/C=C\c1cccs1: 1.0

C4H8O3S (±0.4 kcal/mol)

- CS[C@@H](O)CC(=O)O: 0.0
- COC(=O)CSCO: 13.3
- COCSCC(=O)O: 15.4
- C=C(C)CS(=O)(=O)O: 20.5
- COCOC(=O)CS: 20.8
- O=CCOCOCS: 41.6
- C=COCS(C)(=O)=O: 45.8
- CO[C@@H]1O[C@H]1[S@@](C)=O: 68.7

C7H8O3 (±0.2 kcal/mol)

- C=CCC(=O)/C=C(\O)C=O: 0.0
- C=CCC(=O)/C=C(/O)C=O: 4.6

C9H12N2O2 (±0.2 kcal/mol)

- C=C[C@@H](CC#N)N/C=C\OC(C)=O: 0.0
- C=C[C@@H](CC#N)N/C=C/OC(C)=O: 2.2